Interaction energies of C#CNC(N)=S and c1cnc[nH]1, S···H, computed (gas phase, molecules kept rigid in the shapes that they have in contact, zero with the same shapes far apart, ±0.4 kJ/mol):

{"distance_angstrom": 2.12, "interaction_energy_kj_per_mol": -22.3}
{"distance_angstrom": 2.32, "interaction_energy_kj_per_mol": -35.7}
{"distance_angstrom": 2.52, "interaction_energy_kj_per_mol": -38.8}
{"distance_angstrom": 2.72, "interaction_energy_kj_per_mol": -36.9}
{"distance_angstrom": 2.92, "interaction_energy_kj_per_mol": -33.0}
{"distance_angstrom": 3.22, "interaction_energy_kj_per_mol": -26.2}
{"distance_angstrom": 3.52, "interaction_energy_kj_per_mol": -20.1}
{"distance_angstrom": 4.02, "interaction_energy_kj_per_mol": -12.8}
{"distance_angstrom": 4.52, "interaction_energy_kj_per_mol": -8.3}
{"distance_angstrom": 5.52, "interaction_energy_kj_per_mol": -3.9}
{"distance_angstrom": 6.52, "interaction_energy_kj_per_mol": -2.1}
{"distance_angstrom": 8.52, "interaction_energy_kj_per_mol": -0.8}